# Computed molecules in contact (isolated molecules, best geometry found, against the relaxed molecules far apart, from a machine-learned potential, ±0.1 kcal/mol)

pair,interaction energy (kcal/mol),closest contact
ethylene oxide (C1CO1) with glyoxal (O=CC=O),-5.9,H···O 2.55 Å

13
C1CO1 and O=CC=O, interaction energy -5.9 kcal/mol
C -1.1103 -0.8666 0.8489
C -1.6503 0.4638 0.5963
O -0.2888 0.2982 1.0133
H -1.3507 -1.3751 1.7718
H -0.8450 -1.4860 0.0016
H -1.7725 0.7866 -0.4294
H -2.2880 0.9326 1.3322
O 2.9497 0.6899 0.0238
C 2.0910 -0.0455 -0.3906
C 0.9927 0.4619 -1.2973
O 0.2975 -0.2922 -1.9342
H 2.0624 -1.1256 -0.1762
H 0.9122 1.5579 -1.3602